Bond dissociation enthalpy by substituent, computed (gas phase, 298.15 K, machine-learned potential, ±0.6 kcal/mol)

substituent: molecule, product, bond dissociation enthalpy (kcal/mol)
ethyl: CCCCCOC(C)=O, [CH2]CCC + [CH2]OC(C)=O, 89.2
methyl: CCCCOC(C)=O, [CH2]CC + [CH2]OC(C)=O, 89.4
formyl: CC(=O)OCCCC=O, [CH2]OC(C)=O + [CH2]CC=O, 89.8
cyano: CC(=O)OCCCC#N, [CH2]OC(C)=O + [CH2]CC#N, 90.9
acetyl: CC(=O)CCCOC(C)=O, [CH2]CC(C)=O + [CH2]OC(C)=O, 91.1
acetamido: CC(=O)NCCCOC(C)=O, [CH2]CNC(C)=O + [CH2]OC(C)=O, 91.1
2-hydroxyethyl: CC(=O)OCCCCCO, [CH2]OC(C)=O + [CH2]CCCO, 91.6
carbamoyl: CC(=O)OCCCC(N)=O, [CH2]OC(C)=O + [CH2]CC(N)=O, 92.0

methoxycarbonyl: COC(=O)Cc1cccc(-c2ccco2)c1, COC(=O)[CH]c1cccc(-c2ccco2)c1 + [H], 84.1
carbamoyl: NC(=O)Cc1cccc(-c2ccco2)c1, NC(=O)[CH]c1cccc(-c2ccco2)c1 + [H], 86.3
fluoro: FCc1cccc(-c2ccco2)c1, F[CH]c1cccc(-c2ccco2)c1 + [H], 87.5
2-hydroxyethyl: OCCCc1cccc(-c2ccco2)c1, OCC[CH]c1cccc(-c2ccco2)c1 + [H], 88.5
carboxymethyl: O=C(O)CCc1cccc(-c2ccco2)c1, O=C(O)C[CH]c1cccc(-c2ccco2)c1 + [H], 88.7
H: Cc1cccc(-c2ccco2)c1, [CH2]c1cccc(-c2ccco2)c1 + [H], 89.7